Proton affinities (computed, gas phase, 298.15 K, machine-learned potential, ±0.5 kcal/mol)

CC(=O)Nc1oc(C)cc1C(=O)O:

ion formed: atom, proton affinity (kcal/mol)
- CC(=O)Nc1oc(C)cc1C(O)=[OH+]: O, 217.6
- CC(=[OH+])Nc1oc(C)cc1C(=O)O: O, 217.4

COC(=O)C(C)C[N+](=O)[O-]:

- COC(=[OH+])C(C)C[N+](=O)[O-]: O, 202.4

C=CCN=CC[N+](=O)[O-]:

- C=CC[NH+]=CC[N+](=O)[O-]: N, 215.5

C#Cc1ccc(C(N)=O)o1:

- C#Cc1ccc(C(N)=[OH+])o1: O, 210.8

CC(=O)c1cccc(OCCc2ccccc2)c1:

- CC(=[OH+])c1cccc(OCCc2ccccc2)c1: O, 214.5
- CC(=O)c1cccc([OH+]CCc2ccccc2)c1: O, 199.1

CCC(=O)C=CCN(C)C:

- CCC(=O)C=CC[NH+](C)C: N, 237.7

CSc1ccc2c(NC(C)=O)c[nH]c2c1:

- CSc1ccc2c(NC(C)=[OH+])c[nH]c2c1: O, 217.6
- C[SH+]c1ccc2c(NC(C)=O)c[nH]c2c1: S, 206.8